## Calculated binding of pairs of molecules (isolated molecules, best geometry found, against the relaxed molecules far apart, machine-learned potential, ±0.4 kJ/mol)

pair	binding energy (kJ/mol)	closest contact
C[C@@H](S)Br with OC=O	27.0	H···O 2.27 Å

14
C[C@@H](S)Br and OC=O, binding energy 27.0 kJ/mol
C 1.1210 -2.1151 0.0862
C 0.1525 -0.9874 -0.1707
S 0.6291 0.0717 -1.5661
Br -1.6012 -1.6885 -0.6414
H 2.0953 -1.7004 0.3476
H 1.2310 -2.7388 -0.7978
H 0.7688 -2.7263 0.9151
H -0.0217 -0.3620 0.6986
H 1.7387 0.5555 -0.9872
O -1.3413 2.5238 -0.5195
C -1.3287 2.4577 0.8070
O -0.7179 1.6549 1.4637
H -0.7700 1.8112 -0.8704
H -1.9557 3.2439 1.2350